## Conformers of C[C@@H](c1nc[nH]n1)[C@@H]1C[C@H]2CC[C@@H]3OC[C@H]3S[C@@H]2N1 (computed, isolated molecules, atoms numbered as in the SMILES, hydrogens last, from a machine-learned potential, ±0.4 kJ/mol)

conformer: shape | relative energy (kJ/mol)
1: C1-C2-C3-N4 39°; C1-C2-C8-C9 -70° | 0.00
2: C1-C2-C3-N4 63°; C1-C2-C8-C9 -179° | 3.43
3: C1-C2-C3-N4 60°; C1-C2-C8-C9 177° | 4.42
4: C1-C2-C3-N4 82°; C1-C2-C8-C9 69° | 5.12
5: C1-C2-C3-N4 57°; C1-C2-C8-C9 56°; hydrogen bond N19-H···N4 2.22 Å | 8.28